**Tautomeric equilibria, computed (gas phase, 298.15 K, from a machine-learned potential, ±0.7 kcal/mol)**

tautomer A: tautomer B; ΔH (A to B) (kcal/mol); ΔG (A to B) (kcal/mol)
- COC(=O)c1cccc(NC(O)=C[N+](=O)[O-])c1: COC(=O)c1cccc(NC(=O)C[N+](=O)[O-])c1; -9.1; -10.1
- COC(=O)c1cccc(NC(=O)C=[N+]([O-])O)c1: COC(=O)c1cccc(NC(=O)C[N+](=O)[O-])c1; -6.6; -6.8
- COC(=O)c1cccc(N=C(O)C[N+](=O)[O-])c1: COC(=O)c1cccc(NC(=O)C[N+](=O)[O-])c1; -12.3; -12.5
- COC(=O)c1cccc(NC(O)=C=[N+]([O-])O)c1: COC(=O)c1cccc(NC(=O)C[N+](=O)[O-])c1; -48.8; -49.4